## Computed geometry (gas phase, Å, at the energy minimum)

### CS[C@H](O)[C@@H](O)CBr, C4H9BrO2S

17
C4H9BrO2S
C 1.14 2.61 0.97
S 1.63 0.99 0.36
C -0.04 0.33 0.09
O -0.78 0.19 1.28
C 0.07 -1.00 -0.65
O 0.63 -1.91 0.27
C -1.31 -1.43 -1.11
Br -1.20 -3.17 -1.99
H 0.54 2.51 1.87
H 0.58 3.16 0.22
H 2.05 3.16 1.20
H -0.58 1.05 -0.52
H -0.34 -0.51 1.78
H 0.72 -0.88 -1.52
H 0.60 -2.79 -0.12
H -1.99 -1.55 -0.27
H -1.72 -0.75 -1.85

Rotational constants (GHz): 3.646, 0.408, 0.399

### CS[C@H](O)[C@H](O)C[C@@H]1CO1, C6H12O3S

22
C6H12O3S
C -0.98 -2.01 -3.07
S 0.11 -0.92 -2.14
C -0.83 -0.87 -0.62
O -2.04 -0.17 -0.81
C -0.01 -0.23 0.51
O -0.89 -0.25 1.63
C 0.44 1.18 0.17
C 1.21 1.87 1.27
C 1.99 1.18 2.29
O 0.71 1.75 2.61
H -0.55 -2.12 -4.06
H -1.03 -2.99 -2.60
H -1.97 -1.57 -3.15
H -1.04 -1.90 -0.32
H -2.41 -0.05 0.07
H 0.85 -0.88 0.69
H -0.56 0.40 2.26
H -0.43 1.78 -0.08
H 1.08 1.15 -0.72
H 1.51 2.89 1.03
H 2.83 1.68 2.75
H 2.01 0.10 2.31

Rotational constants (GHz): 2.609, 0.579, 0.524

### CS[C@H](O)[C@H](O)CCC(C)=O, C7H14O3S

25
C7H14O3S
C 2.20 -2.28 2.78
S 0.82 -1.56 1.87
C 1.79 -0.50 0.75
O 2.63 0.38 1.46
C 0.86 0.31 -0.15
O 0.25 1.34 0.61
C -0.13 -0.53 -0.93
C -1.06 0.32 -1.79
C -2.24 0.90 -1.05
C -3.14 1.82 -1.84
O -2.46 0.65 0.12
H 2.81 -2.90 2.14
H 1.77 -2.89 3.57
H 2.80 -1.49 3.22
H 2.44 -1.14 0.16
H 2.05 1.09 1.77
H 1.52 0.84 -0.85
H -0.58 0.99 0.97
H -0.73 -1.13 -0.25
H 0.43 -1.22 -1.56
H -1.48 -0.28 -2.61
H -0.53 1.14 -2.28
H -2.59 2.73 -2.08
H -3.43 1.35 -2.78
H -4.02 2.07 -1.25

Rotational constants (GHz): 2.072, 0.456, 0.430

### CS[C@H](O)[C@@H](O)CCC(C)=O, C7H14O3S

25
C7H14O3S
C 1.48 -0.92 2.35
S -0.22 -0.70 2.93
C -1.14 -1.32 1.51
O -0.98 -2.72 1.32
C -0.78 -0.69 0.17
O -1.60 -1.26 -0.84
C -1.00 0.80 0.13
C -0.58 1.40 -1.20
C 0.91 1.42 -1.42
C 1.38 1.82 -2.80
O 1.70 1.13 -0.55
H 2.11 -0.76 3.22
H 1.73 -0.19 1.58
H 1.63 -1.93 1.99
H -2.19 -1.09 1.74
H -1.14 -3.15 2.16
H 0.27 -0.93 -0.04
H -1.55 -2.22 -0.74
H -0.43 1.27 0.94
H -2.05 1.00 0.31
H -0.92 2.44 -1.28
H -1.05 0.86 -2.03
H 0.89 2.74 -3.11
H 1.08 1.05 -3.51
H 2.45 1.93 -2.81

Rotational constants (GHz): 1.443, 0.564, 0.472

### CS[C@H](O)[C@H](O)CCl, C4H9ClO2S

17
C4H9ClO2S
C 1.78 1.04 1.94
S 1.37 -0.27 0.77
C -0.01 0.55 -0.05
O -1.13 0.76 0.78
C -0.38 -0.20 -1.34
O -1.51 0.41 -1.92
C -0.57 -1.70 -1.20
Cl -1.89 -2.15 -0.08
H 2.12 1.92 1.42
H 2.58 0.66 2.58
H 0.91 1.27 2.55
H 0.31 1.55 -0.34
H -1.41 -0.10 1.11
H 0.44 -0.07 -2.04
H -2.12 0.61 -1.20
H 0.33 -2.18 -0.82
H -0.84 -2.11 -2.16

Rotational constants (GHz): 2.121, 0.915, 0.819

### CS[C@H](O)[C@H](O)CF, C4H9FO2S

17
C4H9FO2S
C 0.11 2.41 -1.44
S 0.84 1.26 -0.25
C -0.59 0.14 -0.12
O -1.71 0.76 0.45
C -0.21 -1.11 0.67
O 0.01 -0.69 2.00
C 0.99 -1.84 0.12
F 1.13 -3.01 0.85
H -0.80 2.84 -1.03
H -0.09 1.91 -2.38
H 0.84 3.20 -1.60
H -0.88 -0.15 -1.13
H -1.50 0.89 1.38
H -1.08 -1.78 0.63
H 0.20 -1.47 2.53
H 1.90 -1.26 0.24
H 0.85 -2.11 -0.93

Rotational constants (GHz): 2.932, 0.987, 0.853